Tautomeric equilibria (computed, gas phase, 298.15 K, from a machine-learned potential, ±0.4 kcal/mol)

tautomer A: tautomer B; ΔH (A to B) (kcal/mol); ΔG (A to B) (kcal/mol); B at equilibrium (%)
O=CCNC(=O)CCl: O=CCNC(O)=CCl; 24.5; 24.9; <1
O=CCNC(=O)CCl: OC=CNC(O)=CCl; 29.7; 30.2; <1
O=CCNC(=O)CCl: O=CCN=C(O)CCl; 16.9; 17.7; <1
O=CCNC(=O)CCl: O=C(CCl)NC=CO; 4.2; 5.3; <1
O=CCNC(=O)CO: O=CCNC(O)C=O; 19.7; 20.1; <1
O=CCNC(=O)CO: O=CC(O)NC=CO; 25.3; 25.6; <1
O=CCNC(=O)CO: OC=CNC(O)=CO; 32.3; 32.9; <1
O=CCNC(=O)CO: O=CCNC(O)=CO; 26.5; 27.3; <1
O=NOCC(=O)NCCl: O=NOCC(O)=NCCl; 16.3; 16.4; <1
O=NOCC(=O)NCCl: O=NOC=C(O)NCCl; 22.1; 22.3; <1